**Tautomers, computed (gas phase, 298.15 K, from a machine-learned potential, ±0.018 eV)**

tautomer A,tautomer B,ΔH (A to B) (eV),ΔG (A to B) (eV)
OC(=CF)OCF,O=C(CF)OCF,-1.065,-1.070
C=C(O)c1cc(CO)on1,CC(=O)c1cc(CO)on1,-0.427,-0.457
C=CC1CC(c2ccccc2)=C(O)O1,C=CC1CC(c2ccccc2)C(=O)O1,-0.820,-0.798
CSC1CCCC(=[N+]([O-])O)C1,CSC1CCCC([N+](=O)[O-])C1,-0.499,-0.489
OCCC1C(O)=NC1S,O=C1NC(S)C1CCO,-0.717,-0.717
OCCC1=C(O)NC1S,O=C1NC(S)C1CCO,-1.171,-1.175
C=C(O)OCN=CCCl,CC(=O)OCN=CCCl,-1.096,-1.136